**Calculated proton affinities (isolated molecules, 298.15 K, ±0.5 kcal/mol)**

CN1CCC(N)CC1=O

| ion formed | atom | proton affinity (kcal/mol) |
| --- | --- | --- |
| CN1CCC(N)CC1=[OH+] | O | 224.0 |
| CN1CCC([NH3+])CC1=O | N | 216.8 |

CSc1ccc(SC)cc1

| ion formed | atom | proton affinity (kcal/mol) |
| --- | --- | --- |
| CSc1ccc([SH+]C)cc1 | S | 204.5 |

CSc1nc(CO)co1

| ion formed | atom | proton affinity (kcal/mol) |
| --- | --- | --- |
| CSc1[nH+]c(CO)co1 | N | 220.9 |
| C[SH+]c1nc(CO)co1 | S | 187.4 |